Geometry of O=C(O)C/C=N/C[N+](=O)[O-], C4H6N2O4 (computed, gas phase, Å, at the energy minimum):

Rotational constants (GHz): 5.067, 0.460, 0.442

16
O=C(O)C/C=N/C[N+](=O)[O-] C4H6N2O4
H 0.0944 -2.8710 -0.5664
H 0.6131 -1.5990 -1.7256
N -1.3804 -2.1686 -1.8554
C -0.1553 -1.9168 -1.0152
H -0.7146 2.0823 0.3592
O 0.8083 2.7503 2.3963
O -1.6638 -3.3310 -2.0909
C 0.1051 0.1770 -0.1148
C 1.0784 1.8394 1.4458
N -0.4793 -0.9443 -0.0124
O 2.1955 1.5385 1.1181
H 1.6596 3.0700 2.7216
H -0.8311 0.9031 1.6550
C -0.1847 1.2683 0.8600
O -1.9729 -1.1885 -2.2693
H 0.8277 0.3904 -0.9061